Relaxed molecules, calculated positions (Å). Atoms in the order of the SMILES, hydrogens last

atom x y z
C1 1.874 -1.935 3.070
O2 1.409 -2.157 1.758
C3 0.055 -1.769 1.599
C4 -0.137 -0.291 1.705
C5 -0.994 0.355 2.498
C6 -0.974 1.841 2.278
C7 0.271 2.044 1.390
C8 0.622 0.657 0.800
C9 0.218 0.455 -0.643
C10 -1.066 0.777 -1.084
C11 -1.438 0.568 -2.406
C12 -0.546 0.021 -3.328
C13 -0.955 -0.229 -4.752
C14 0.734 -0.306 -2.885
C15 1.109 -0.093 -1.563
H16 1.865 -0.873 3.330
H17 1.260 -2.473 3.800
H18 2.893 -2.309 3.116
H19 -0.576 -2.284 2.334
H20 -0.226 -2.108 0.601
H21 -1.663 -0.133 3.196
H22 -1.892 2.170 1.783
H23 -0.908 2.402 3.211
H24 1.101 2.383 2.009
H25 0.116 2.788 0.611
H26 1.695 0.465 0.869
H27 -1.783 1.193 -0.387
H28 -2.438 0.832 -2.728
H29 -1.124 -1.292 -4.926
H30 -1.874 0.299 -4.995
H31 -0.181 0.098 -5.445
H32 1.446 -0.731 -3.581
H33 2.107 -0.360 -1.237

Bonds of each atom but hydrogen, with their lengths:
C1: O2 1.410, H16 1.093, H17 1.095, H18 1.086
O2: C1 1.410, C3 1.417
C3: O2 1.417, C4 1.494, H19 1.097, H20 1.091
C4: C3 1.494, C5 1.334, C8 1.515
C5: C4 1.334, C6 1.502, H21 1.083
C6: C5 1.502, C7 1.543, H22 1.094, H23 1.091
C7: C6 1.543, C8 1.548, H24 1.089, H25 1.088
C8: C4 1.515, C7 1.548, C9 1.512, H26 1.092
C9: C8 1.512, C10 1.395, C15 1.393
C10: C9 1.395, C11 1.389, H27 1.083
C11: C10 1.389, C12 1.395, H28 1.083
C12: C11 1.395, C13 1.503, C14 1.393
C13: C12 1.503, H29 1.090, H30 1.087, H31 1.089
C14: C12 1.393, C15 1.391, H32 1.083
C15: C9 1.393, C14 1.391, H33 1.083

Double bond: C4=C5
Aromatic bonds: C9:C10, C9:C15, C10:C11, C11:C12, C12:C14, C14:C15

SMILES: COCC1=CCC[C@@H]1c1ccc(C)cc1


atom x y z
C1 -3.352 -1.667 -0.549
C2 -2.027 -1.260 -1.118
O3 -1.544 -1.676 -2.141
O4 -1.424 -0.346 -0.333
C5 -0.159 0.133 -0.824
C6 0.963 -0.886 -0.611
O7 1.603 -0.513 0.598
C8 1.649 0.917 0.562
C9 1.980 1.476 1.892
N10 3.222 1.750 2.169
N11 4.304 2.022 2.385
C12 0.260 1.312 0.051
H13 -3.224 -2.018 0.472
H14 -3.784 -2.447 -1.165
H15 -4.014 -0.803 -0.521
H16 -0.277 0.382 -1.875
H17 0.601 -1.905 -0.519
H18 1.668 -0.831 -1.448
H19 2.417 1.222 -0.162
H20 1.296 1.493 2.723
H21 0.269 2.260 -0.480
H22 -0.429 1.387 0.891

Bonds of each atom but hydrogen, with their lengths:
C1: C2 1.498, H13 1.087, H14 1.084, H15 1.089
C2: C1 1.498, O3 1.205, O4 1.347
O3: C2 1.205
O4: C2 1.347, C5 1.439
C5: O4 1.439, C6 1.531, C12 1.527, H16 1.087
C6: C5 1.531, O7 1.418, H17 1.085, H18 1.096
O7: C6 1.418, C8 1.431
C8: O7 1.431, C9 1.480, C12 1.532, H19 1.099
C9: C8 1.480, N10 1.302, H20 1.076
N10: C9 1.302, N11 1.136
N11: N10 1.136
C12: C5 1.527, C8 1.532, H21 1.087, H22 1.089

Double bonds: C2=O3, C9=N10, N10=N11

C8 [C@H]: H19, C9, C12 anticlockwise seen from O7

SMILES: CC(=O)O[C@@H]1CO[C@H](C=[N+]=[N-])C1


atom x y z
N1 1.383 0.645 1.098
C2 0.557 -0.358 1.698
S3 0.030 -1.773 0.637
S4 -1.603 -1.048 -0.336
C5 -0.912 -0.116 -1.726
O6 -0.421 1.163 -1.394
H7 2.264 0.253 0.796
H8 0.929 1.036 0.281
H9 1.089 -0.836 2.521
H10 -0.359 0.083 2.082
H11 -0.080 -0.677 -2.140
H12 -1.723 -0.058 -2.456
H13 -1.154 1.685 -1.059

Bonds of each atom but hydrogen, with their lengths:
N1: C2 1.431, H7 1.010, H8 1.013
C2: N1 1.431, S3 1.845, H9 1.090, H10 1.087
S3: C2 1.845, S4 2.034
S4: S3 2.034, C5 1.811
C5: S4 1.811, O6 1.410, H11 1.086, H12 1.093
O6: C5 1.410, H13 0.960

SMILES: NCSSCO